# Computed bond dissociation enthalpy by substituent (isolated molecules, 298.15 K, ±0.5 kcal/mol)

substituent: molecule; product; bond dissociation enthalpy (kcal/mol)
- dimethylamino: CC(=O)OCC(N)CN(C)C; CC(=O)OCC(N)[CH]N(C)C + [H]; 93.2
- methylthio: CSCC(N)COC(C)=O; CS[CH]C(N)COC(C)=O + [H]; 94.6
- carbamoyl: CC(=O)OCC(N)CC(N)=O; CC(=O)OCC(N)[CH]C(N)=O + [H]; 96.8
- carboxy: CC(=O)OCC(N)CC(=O)O; CC(=O)OCC(N)[CH]C(=O)O + [H]; 97.1
- fluoro: CC(=O)OCC(N)CF; CC(=O)OCC(N)[CH]F + [H]; 100.7